**Deprotonation enthalpies (calculated, isolated molecules, 298.15 K, ±0.6 kcal/mol)**

NC=CCO:

ion formed,atom,deprotonation enthalpy (kcal/mol)
[NH-]C=CCO,N,366.1
NC=CC[O-],O,370.5

COCNC(=O)C(CS(C)(=O)=O)C(=O)O:

ion formed,atom,deprotonation enthalpy (kcal/mol)
COCNC(=O)[C-](CS(C)(=O)=O)C(=O)O,C,319.7
COCNC(=O)C(CS(C)(=O)=O)C(=O)[O-],O,325.2
COCNC(=O)C([CH-]S(C)(=O)=O)C(=O)O,C,345.3
[CH2-]S(=O)(=O)CC(C(=O)O)C(=O)NCOC,C,348.2

CCc1cc(C(C)C)nc(CO)n1:

ion formed,atom,deprotonation enthalpy (kcal/mol)
CCc1cc(C(C)C)nc(C[O-])n1,O,376.8

CC(=O)NCC(=O)C=CCCc1ccccc1:

ion formed,atom,deprotonation enthalpy (kcal/mol)
CC(=O)N[CH-]C(=O)C=CCCc1ccccc1,C,347.4
CC(=O)[N-]CC(=O)C=CCCc1ccccc1,N,352.1
[CH2-]C(=O)NCC(=O)C=CCCc1ccccc1,C,371.8